Calculated isomers of C16H28N2O3S (gas phase, 298.15 K, ±1.3 kJ/mol)

isomer,enthalpy above the lowest of these (kJ/mol)
C[C@@H]([C@H]1NCCC[C@@H]1C(N)=O)[C@@H]1OCO[C@@H]2CCCCS[C@H]12,0.0
C[C@@H]([C@@H]1NCCC[C@H]1C(N)=O)[C@H]1OCO[C@H]2CCCCS[C@H]12,9.2
C[C@@H]([C@@H]1NCCC[C@H]1C(N)=O)[C@H]1OCO[C@@H]2CCCCS[C@H]12,13.2
C[C@@H]([C@H]1NCCC[C@@H]1C(N)=O)[C@@H]1OCO[C@H]2CCCCS[C@H]12,31.3